# Conformers of Clc1ccc([C@H]2[C@@H]3C=CC=C[C@@H]32)cc1, computed (gas phase, atoms numbered as in the SMILES, hydrogens last, from a machine-learned potential, ±0.4 kJ/mol)

conformer: shape; ΔE (kJ/mol)
1: C4-C5-C6-C7 144°; 0.0
2: C4-C5-C6-C7 55°; 6.1